Conformers, calculated (gas phase, atoms numbered as in the SMILES, hydrogens last, ±0.1 kcal/mol)

**CC(=O)NC(=C=O)CC(F)(F)F**

conformer	shape	energy above the lowest (kcal/mol)
1	C1-C2-N4-C5 174°; C2-N4-C5-C6 106°; N4-C5-C8-C9 -78°; C5-C8-C9-F10 54°	0.00
2	C1-C2-N4-C5 173°; C2-N4-C5-C6 106°; N4-C5-C8-C9 -77°; C5-C8-C9-F10 -65°	0.05
3	C1-C2-N4-C5 180°; C2-N4-C5-C6 0°; N4-C5-C8-C9 180°; C5-C8-C9-F10 61°	3.08

**C=C[C@H]1CCO1**

conformer	shape	energy above the lowest (kcal/mol)
1	C1-C2-C3-C4 -103°	0.00
2	C1-C2-C3-C4 128°	0.15

**Oc1ccnc(OC(F)(F)F)n1**

conformer	shape	energy above the lowest (kcal/mol)
1	H13-O1-C2-C3 -180°; N5-C6-O7-C8 1°; C6-O7-C8-F9 -180°	0.00
2	H13-O1-C2-C3 -180°; N5-C6-O7-C8 180°; C6-O7-C8-F9 61°	0.42
3	H13-O1-C2-C3 0°; N5-C6-O7-C8 1°; C6-O7-C8-F9 179°	4.84
4	H13-O1-C2-C3 0°; N5-C6-O7-C8 179°; C6-O7-C8-F9 -180°	5.01